Geometry (calculated, gas phase, Å, at the energy minimum):

O=P(O)(O)/C=C/CS, C3H7O3PS:

Rotational constants (GHz): 3.494, 0.570, 0.556

15
C3H7O3PS
O 2.139 0.116 -1.946
H -2.777 -0.624 1.454
C -0.511 -0.895 2.090
H -0.474 -1.938 1.785
H 0.015 1.069 1.234
O -0.172 0.523 -2.707
H -0.802 1.245 -2.787
H 0.225 -1.457 -0.492
C 0.278 -0.409 -0.222
C -0.042 0.011 1.005
H 0.103 -0.775 2.982
S -2.188 -0.461 2.643
H 2.606 0.675 -2.574
O 0.818 2.157 -1.016
P 0.781 0.763 -1.449

O=S(=O)(O)O/C=C/CO, C3H6O5S:

Rotational constants (GHz): 3.810, 0.605, 0.597

15
C3H6O5S
C 0.254 1.233 0.156
H 0.828 2.742 1.549
C 1.105 1.725 1.281
S -1.591 -1.812 -0.947
H 0.962 1.095 2.164
O -2.583 -1.887 -1.946
H 0.243 1.797 -0.767
H 2.752 0.914 0.650
H -0.519 -0.505 1.146
O 2.474 1.794 0.913
O -0.229 -2.349 -1.529
O -1.717 -2.403 0.327
H -0.222 -2.201 -2.483
O -1.291 -0.269 -0.785
C -0.465 0.126 0.270